# Geometry, computed (gas phase, Å, at the energy minimum)

41
C11H20F4N3O2P
P -1.689 1.825 0.380
H 2.709 -0.269 0.671
H 0.148 -3.278 -2.391
H -1.791 2.285 2.772
O -1.963 -0.294 2.179
F -1.856 -1.877 3.755
H -1.783 -1.690 -0.337
C 0.692 -1.151 -2.820
F -1.505 0.163 4.306
F 0.878 1.159 0.889
H -0.854 2.505 -1.814
O -1.358 -2.289 -3.270
H 0.211 -0.376 -3.418
C -0.840 2.934 -0.813
H -0.361 3.053 2.045
N 2.423 -1.235 0.591
H 2.916 -1.623 -1.455
C 1.086 -0.559 -1.444
H 3.213 -1.802 0.869
C -0.343 0.541 0.581
H 2.268 1.203 -0.873
C -0.260 -0.352 -0.690
C -2.190 -0.624 3.459
C 2.048 -1.560 -0.788
C -0.243 -2.336 -2.804
H -1.976 3.742 1.798
H 0.507 -2.033 1.210
H 1.580 -2.545 -0.774
N -0.774 -1.661 -0.249
C -1.414 2.813 1.901
H 2.611 0.550 -2.477
H 1.607 -1.458 -3.335
N -0.477 -1.791 1.145
H -1.411 3.862 -0.849
H 0.086 -0.325 2.534
H 1.145 1.480 -2.194
F -3.478 -0.459 3.701
H -0.956 0.046 -1.433
C 1.821 0.749 -1.752
C -0.613 -0.481 1.714
H 0.185 3.161 -0.522

Structure: CP(C)[C@@]1(F)[C@@H](OC(F)(F)F)NN[C@@H]1[C@@](C)(CN)CC=O

41
C11H20F4N3O2P
F -1.330 -1.939 1.342
F 3.571 -1.254 1.988
H -0.965 0.500 -2.082
H 1.674 0.333 2.190
H -0.107 -4.211 -1.643
C -2.182 -2.133 -1.431
H 0.864 2.675 -2.381
N -0.836 3.910 -0.295
H 1.516 1.701 0.466
H -2.641 -2.651 -0.591
C -1.365 1.282 -1.437
H -2.688 -1.185 -1.597
H -0.033 4.444 0.001
H -0.538 2.821 1.513
C 0.889 -1.321 1.318
N -0.314 0.515 2.177
O 1.996 -1.186 0.415
H -1.355 2.219 -1.989
H -2.405 1.047 -1.204
H 1.128 -3.677 -0.510
H -0.528 -3.997 0.065
H 0.931 -2.311 1.768
O 2.184 3.497 -1.114
C 0.944 1.563 -0.452
H 1.282 0.640 -0.933
H -0.965 0.140 2.853
C -0.557 1.444 -0.150
H -1.960 0.264 0.924
C 1.339 2.676 -1.387
H -1.634 4.525 -0.265
P -0.381 -1.876 -1.180
F 3.055 -3.069 0.970
F 4.066 -1.495 -0.097
C 3.151 -1.744 0.819
C -0.436 -1.174 0.551
C -0.871 0.285 0.830
C -1.040 2.734 0.551
H -2.108 2.623 0.756
C 0.072 -3.605 -0.756
H -2.299 -2.737 -2.331
N 0.876 -0.272 2.327

Structure: CP(C)[C@@]1(F)[C@@H](OC(F)(F)F)NN[C@H]1[C@@](C)(CN)CC=O

41
C11H20F4N3O2P
H 2.846 1.781 -0.572
H 0.402 0.021 5.163
O -1.463 -0.226 4.479
H -0.603 -0.213 -3.678
C -1.120 -1.281 1.562
N -0.149 -2.375 1.561
C -0.283 -0.039 4.296
H -1.747 -1.278 0.667
C -0.438 0.092 1.698
O 2.533 -0.474 -1.343
F 3.930 -1.913 -2.138
H 0.175 -2.563 0.623
H -1.777 -1.402 2.420
H -0.071 1.482 -3.830
C 1.546 0.574 -1.536
H -1.770 1.082 -4.000
H 0.989 1.046 3.027
H -0.578 -3.223 1.901
N 1.851 1.724 -0.741
F 2.197 -1.433 -3.327
H 0.423 2.288 0.482
H -1.054 2.150 2.042
H -3.375 0.328 -2.208
C -1.498 1.194 1.760
C 0.206 0.079 -0.948
C -0.857 0.825 -3.463
H 1.521 0.811 -2.594
C -2.610 -0.034 -1.520
H -2.345 -1.055 -1.790
H -2.006 1.339 0.809
H 1.150 -0.690 2.938
H 1.363 -0.449 0.722
N 1.175 1.609 0.539
F 3.779 -0.001 -3.123
C 0.412 0.118 2.976
C 3.093 -0.947 -2.463
H -2.241 0.945 2.513
P -1.186 1.116 -1.675
C 0.564 0.278 0.546
H -3.032 -0.019 -0.519
F 0.047 -1.267 -1.261

Structure: CP(C)[C@@]1(F)[C@H](OC(F)(F)F)NN[C@H]1[C@@](C)(CN)CC=O